Distorted molecules, computed positions (nm) and forces (kJ/mol/nm, ±9). Atoms in the order of the SMILES, hydrogens last

NC(=O)/C=C/OP(=O)(O)O:

Energy above the relaxed shape: 43.2 kJ/mol

atom	x (nm)	y (nm)	z (nm)	Fx (kJ/mol/nm)	Fy (kJ/mol/nm)	Fz (kJ/mol/nm)
N1	-0.1511	0.2783	-0.0577	-39	-7	-20
C2	-0.0368	0.2351	0.0022	13	19	15
O3	0.0486	0.3120	0.0425	1	-12	0
C4	-0.0255	0.0874	0.0121	-26	-12	-19
C5	0.0813	0.0377	0.0740	-9	25	8
O6	0.1088	-0.0954	0.0941	5	-50	0
P7	0.0465	-0.2120	0.0068	121	79	-103
O8	-0.0982	-0.2144	-0.0080	38	-38	30
O9	0.1103	-0.3376	0.0766	5313	3956	-5351
O10	0.1290	-0.1989	-0.1265	-5	2	16
H11	-0.2260	0.2152	-0.0787	22	13	4
H12	-0.1682	0.3771	-0.0601	7	-13	7
H13	-0.1028	0.0234	-0.0280	8	10	4
H14	0.1569	0.1015	0.1170	10	-1	0
H15	0.0556	-0.3750	0.1293	-5452	-3970	5427
H16	0.0787	-0.2293	-0.2025	-7	-2	-17

CS/C=C\N(C)CCC(=O)O:

Energy above the relaxed shape: 147.4 kJ/mol

atom	x (nm)	y (nm)	z (nm)	Fx (kJ/mol/nm)	Fy (kJ/mol/nm)	Fz (kJ/mol/nm)
C1	0.2895	0.1772	0.1106	243	-2173	-3599
S2	0.1161	0.2030	0.1193	-979	1408	-331
C3	0.0582	0.0610	0.1972	2806	1475	1097
C4	-0.0246	-0.0305	0.1619	-6370	-4130	-1377
N5	-0.1193	-0.0418	0.0506	1424	-2523	3908
C6	-0.2392	-0.1275	0.0648	742	-137	1159
C7	-0.1134	0.0453	-0.0525	-529	3321	-3172
C8	0.0038	0.0189	-0.1548	-1958	3962	1217
C9	-0.0230	-0.1027	-0.2291	1592	782	-534
O10	-0.1246	-0.1625	-0.2406	-1333	-935	20
O11	0.0894	-0.1334	-0.2944	390	-1242	-547
H12	0.3329	0.1556	0.2013	941	-324	1995
H13	0.3397	0.2590	0.0598	-241	292	229
H14	0.3060	0.0855	0.0386	-58	1475	1383
H15	0.1008	0.0352	0.2920	491	336	464
H16	-0.0566	-0.1088	0.2418	937	1259	-1467
H17	-0.3231	-0.0676	0.1049	185	-284	-174
H18	-0.2661	-0.1678	-0.0336	156	-31	407
H19	-0.2172	-0.2107	0.1406	-304	1050	-1218
H20	-0.2102	0.0405	-0.1140	1216	94	904
H21	-0.1035	0.1538	-0.0147	-123	-1298	-639
H22	-0.0020	0.1150	-0.2249	459	-2102	1038
H23	0.0970	0.0238	-0.0982	84	-294	-466
H24	0.0700	-0.2184	-0.3361	229	17	-300

O=NOCCl:

Energy above the relaxed shape: 101.0 kJ/mol

atom	x (nm)	y (nm)	z (nm)	Fx (kJ/mol/nm)	Fy (kJ/mol/nm)	Fz (kJ/mol/nm)
O1	0.1915	0.0858	-0.1348	3153	-1051	-3438
N2	0.1106	0.0874	-0.0581	-3372	2587	4145
O3	0.0469	-0.0369	-0.0334	2144	-1734	-1031
C4	-0.0436	-0.0342	0.0654	-2614	-2976	-6110
Cl5	-0.2061	-0.0073	-0.0306	28	257	639
H6	-0.0639	-0.1326	0.0887	134	-1611	1445
H7	-0.0432	0.0379	0.1278	526	4529	4350

C=C[C@@H](Br)C[C@H](C=C)N(C)C:

Energy above the relaxed shape: 174.9 kJ/mol

atom	x (nm)	y (nm)	z (nm)	Fx (kJ/mol/nm)	Fy (kJ/mol/nm)	Fz (kJ/mol/nm)
C1	0.0870	0.2161	-0.2130	1107	2330	1058
C2	0.1667	0.1820	-0.1126	-1691	-4913	-1508
C3	0.1799	0.0252	-0.0919	2544	3362	838
Br4	0.3872	0.0060	-0.1098	-885	-256	116
C5	0.1426	-0.0185	0.0460	-1646	-924	-999
C6	-0.0091	-0.0011	0.0677	1068	942	-2937
C7	-0.0498	-0.0427	0.1970	-513	-3353	3685
C8	-0.1243	0.0280	0.2869	2048	-1642	-2016
N9	-0.0741	-0.0702	-0.0527	-894	2565	2109
C10	-0.2177	-0.0264	-0.0464	1994	-1129	-3787
C11	-0.0598	-0.2126	-0.0473	-2250	-727	-3134
H12	0.0768	0.3213	-0.2265	-343	699	-348
H13	0.0435	0.1571	-0.2863	-643	-1395	-753
H14	0.2139	0.2444	-0.0459	839	1312	1260
H15	0.1442	-0.0262	-0.1762	-540	-721	-636
H16	0.1890	0.0372	0.1186	1401	1463	1481
H17	0.1701	-0.1205	0.0654	139	-559	-49
H18	-0.0327	0.1080	0.0633	95	-659	-573
H19	-0.0126	-0.1523	0.2280	-929	2295	-542
H20	-0.1414	-0.0161	0.3822	-454	271	571
H21	-0.1434	0.1262	0.2533	-776	1051	411
H22	-0.2267	0.0798	-0.0550	171	605	260
H23	-0.2716	-0.0666	0.0313	-1169	-808	1974
H24	-0.2537	-0.0679	-0.1423	-531	213	454
H25	-0.1204	-0.2559	-0.1443	1779	913	1840
H26	-0.1185	-0.2570	0.0298	93	-567	1141
H27	0.0446	-0.2399	-0.0515	-12	-368	87

C#C[C@H]1C=C[C@@H](CCl)C=C1:

Energy above the relaxed shape: 110.2 kJ/mol

atom	x (nm)	y (nm)	z (nm)	Fx (kJ/mol/nm)	Fy (kJ/mol/nm)	Fz (kJ/mol/nm)
C1	0.0117	0.1918	0.2992	-2546	2753	4525
C2	0.0608	0.1447	0.2067	3054	-3899	-5393
C3	0.1211	0.0661	0.0949	893	919	366
C4	0.0922	-0.0790	0.0969	-17	-1174	2385
C5	0.0287	-0.1471	0.0026	454	-1215	-598
C6	-0.0200	-0.0881	-0.1282	2406	2560	1676
C7	-0.1609	-0.1103	-0.1337	-3795	3562	1030
Cl8	-0.2326	-0.0600	-0.2906	12	7	-256
C9	0.0200	0.0672	-0.1401	265	-3094	3790
C10	0.0770	0.1283	-0.0320	-714	-433	-2739
H11	-0.0356	0.2460	0.3746	-309	295	676
H12	0.2335	0.0781	0.1059	-1030	-30	-184
H13	0.1197	-0.1337	0.1934	-221	762	-1433
H14	0.0221	-0.2592	0.0149	-196	1321	-149
H15	0.0233	-0.1388	-0.2081	1011	-953	-1427
H16	-0.2187	-0.0437	-0.0552	1193	-1280	-1323
H17	-0.1936	-0.2068	-0.1205	-368	-2248	324
H18	-0.0174	0.1114	-0.2255	-313	1248	-1456
H19	0.0952	0.2319	-0.0447	221	902	186

NC=C=O:

Energy above the relaxed shape: 159.3 kJ/mol

atom	x (nm)	y (nm)	z (nm)	Fx (kJ/mol/nm)	Fy (kJ/mol/nm)	Fz (kJ/mol/nm)
N1	-0.0196	0.1086	0.0200	884	6116	-4801
C2	-0.0458	-0.0207	0.0273	1152	-7000	297
C3	0.0394	-0.1198	-0.0226	1660	-491	-2660
O4	0.1110	-0.1926	-0.0908	-2870	2588	2907
H5	-0.0285	0.1497	-0.1009	146	-1449	4384
H6	0.0744	0.1461	0.0426	-872	-832	123
H7	-0.1124	-0.0729	0.0985	-101	1068	-248

CC(=O)/C=C\[C@@H]1C[C@H]1[Si](C)(C)C:

Energy above the relaxed shape: 226.5 kJ/mol

atom	x (nm)	y (nm)	z (nm)	Fx (kJ/mol/nm)	Fy (kJ/mol/nm)	Fz (kJ/mol/nm)
C1	0.2942	0.3437	0.1204	3472	-241	391
C2	0.1940	0.2414	0.0756	4670	1588	-3394
O3	0.2141	0.1801	-0.0275	275	-1043	-981
C4	0.0838	0.2368	0.1464	-9327	432	7906
C5	-0.0418	0.1722	0.1350	5051	-393	-4619
C6	-0.0660	0.0923	0.0093	277	202	2252
C7	-0.2055	0.0692	-0.0220	-2899	824	-1072
C8	-0.1346	-0.0481	0.0362	162	1423	-654
Si9	-0.0730	-0.1827	-0.0694	182	-2665	1580
C10	-0.1979	-0.3332	-0.0494	2163	1072	-3896
C11	-0.0586	-0.1255	-0.2405	3720	-2866	-925
C12	0.0975	-0.2421	0.0027	-738	2203	-897
H13	0.2654	0.4475	0.1225	-761	154	110
H14	0.3354	0.3183	0.2225	-674	266	-807
H15	0.3882	0.3440	0.0547	-1433	-334	598
H16	0.0751	0.3011	0.2480	900	-1232	-2273
H17	-0.1194	0.1754	0.2017	-1456	420	1751
H18	0.0087	0.0960	-0.0681	41	124	61
H19	-0.2348	0.0708	-0.1277	339	-317	281
H20	-0.2878	0.1230	0.0336	1192	-708	-185
H21	-0.1587	-0.0619	0.1381	-30	-374	954
H22	-0.1611	-0.4211	-0.1091	-369	771	514
H23	-0.2924	-0.3018	-0.0877	-809	-12	-25
H24	-0.1980	-0.3573	0.0484	-347	-842	3157
H25	-0.0129	-0.2182	-0.3025	-843	1763	1341
H26	-0.1462	-0.1078	-0.2888	-2373	1000	-1238
H27	0.0186	-0.0498	-0.2507	-260	355	-174
H28	0.1384	-0.3249	-0.0475	396	-1062	-830
H29	0.0949	-0.2669	0.1062	-235	-12	855
H30	0.1679	-0.1568	-0.0116	-288	-494	217

COCP(C)C:

Energy above the relaxed shape: 21.2 kJ/mol

atom	x (nm)	y (nm)	z (nm)	Fx (kJ/mol/nm)	Fy (kJ/mol/nm)	Fz (kJ/mol/nm)
C1	0.1814	-0.0572	-0.1647	43	-79	-30
O2	0.0829	-0.0457	-0.0646	-516	638	-499
C3	0.0173	0.0827	-0.0750	2379	-578	4542
P4	-0.1083	0.0997	0.0626	-89	67	-421
C5	-0.2047	-0.0529	0.0297	-45	5	33
C6	-0.0114	0.0444	0.2083	167	-26	-202
H7	0.2602	0.0176	-0.1511	9	5	-6
H8	0.1380	-0.0444	-0.2644	35	-27	-2
H9	0.2244	-0.1566	-0.1567	24	-8	-15
H10	-0.0260	0.0991	-0.1648	-1295	390	-2932
H11	0.0956	0.1605	-0.0522	-679	-386	-480
H12	-0.1407	-0.1408	0.0272	12	-16	-13
H13	-0.2800	-0.0649	0.1075	-12	-12	5
H14	-0.2564	-0.0433	-0.0658	3	0	20
H15	0.0360	-0.0520	0.1905	17	3	12
H16	0.0652	0.1184	0.2312	8	0	14
H17	-0.0776	0.0370	0.2944	-61	22	-27